## Bond lengths and angles (calculated, gas phase, atoms numbered as in the SMILES, hydrogens last)

### C1=C(c2cccs2)[C@@H]1[C@@H]1CO1

bond: length (Å)
C1=C2: 1.301
C2-C3: 1.425
C3:C4: 1.375
C4:C5: 1.417
C5:C6: 1.368
C6:S7: 1.710
C2-C8: 1.502
C8-C9: 1.489
C9-C10: 1.461
C10-O11: 1.431
C8-C1: 1.504
O11-C9: 1.435
S7:C3: 1.724
C1-H12: 1.073
C4-H13: 1.080
C5-H14: 1.078
C6-H15: 1.077
C8-H16: 1.089
C9-H17: 1.086
C10-H18: 1.083
C10-H19: 1.082

angle: value (degrees)
C2-C1-C8: 64.2
C1-C2-C3: 154.2
C1-C2-C8: 64.5
C3-C2-C8: 141.4
C2-C3-C4: 126.3
C2-C3-S7: 122.5
C4-C3-S7: 111.2
C3-C4-C5: 112.6
C4-C5-C6: 112.4
C5-C6-S7: 112.0
C6-S7-C3: 91.8
C2-C8-C9: 119.4
C2-C8-C1: 51.3
C9-C8-C1: 120.8

### O[C@@H](NC[C@H]1CCCCCS1)c1cnnc(C(F)(F)F)n1

bond: length (Å)
O1-C2: 1.413
C2-N3: 1.429
N3-C4: 1.458
C4-C5: 1.529
C5-C6: 1.525
C6-C7: 1.528
C7-C8: 1.534
C8-C9: 1.530
C9-C10: 1.522
C10-S11: 1.810
C2-C12: 1.517
C12:C13: 1.406
C13:N14: 1.320
N14:N15: 1.343
N15:C16: 1.315
C16-C17: 1.518
C17-F18: 1.320
C17-F19: 1.335
C17-F20: 1.334
C16:N21: 1.340
S11-C5: 1.818
N21:C12: 1.316
O1-H22: 0.966
C2-H23: 1.096
N3-H24: 1.012
C4-H25: 1.093
C4-H26: 1.093
C5-H27: 1.089
C6-H28: 1.095
C6-H29: 1.094
C7-H30: 1.091
C7-H31: 1.091
C8-H32: 1.094
C8-H33: 1.091
C9-H34: 1.092
C9-H35: 1.094
C10-H36: 1.092
C10-H37: 1.090
C13-H38: 1.080

angle: value (degrees)
O1-C2-N3: 114.4
O1-C2-C12: 109.9
N3-C2-C12: 109.5
C2-N3-C4: 116.1
N3-C4-C5: 115.4
C4-C5-C6: 110.4
C4-C5-S11: 108.6
C6-C5-S11: 113.9
C5-C6-C7: 115.6
C6-C7-C8: 115.6
C7-C8-C9: 114.3
C8-C9-C10: 116.3
C9-C10-S11: 115.5
C10-S11-C5: 98.6

### C=C/C=C(\C(=O)CF)c1ccc([N+](=O)[O-])cc1

bond: length (Å)
C1=C2: 1.340
C2-C3: 1.449
C3=C4: 1.351
C4-C5: 1.492
C5=O6: 1.213
C5-C7: 1.521
C7-F8: 1.379
C4-C9: 1.477
C9:C10: 1.398
C10:C11: 1.386
C11:C12: 1.387
C12-N13: 1.467
N13=O14: 1.222
N13-O15: 1.222
C12:C16: 1.385
C16:C17: 1.387
C17:C9: 1.398
C1-H18: 1.082
C1-H19: 1.079
C2-H20: 1.080
C3-H21: 1.086
C7-H22: 1.088
C7-H23: 1.091
C10-H24: 1.081
C11-H25: 1.078
C16-H26: 1.078
C17-H27: 1.082

angle: value (degrees)
C1-C2-C3: 121.2
C2-C3-C4: 127.2
C3-C4-C5: 121.0
C3-C4-C9: 121.3
C5-C4-C9: 117.7
C4-C5-O6: 123.6
C4-C5-C7: 118.2
O6-C5-C7: 118.2
C5-C7-F8: 111.9
C4-C9-C10: 121.2
C4-C9-C17: 119.8
C10-C9-C17: 119.0
C9-C10-C11: 120.8
C10-C11-C12: 118.6

### CN(C)c1cnnc(OC(=O)c2nnon2)c1N

bond: length (Å)
C1-N2: 1.453
N2-C3: 1.465
N2-C4: 1.407
C4:C5: 1.397
C5:N6: 1.332
N6:N7: 1.330
N7:C8: 1.309
C8-O9: 1.396
O9-C10: 1.350
C10=O11: 1.192
C10-C12: 1.485
C12:N13: 1.380
N13:N14: 1.248
N14:O15: 1.413
O15:N16: 1.342
C8:C17: 1.393
C17-N18: 1.376
C17:C4: 1.395
N16:C12: 1.300
C1-H19: 1.097
C1-H20: 1.087
C1-H21: 1.088
C3-H22: 1.087
C3-H23: 1.096
C3-H24: 1.088
C5-H25: 1.080
N18-H26: 1.009
N18-H27: 1.007

angle: value (degrees)
C1-N2-C3: 110.9
C1-N2-C4: 115.3
C3-N2-C4: 112.9
N2-C4-C5: 124.8
N2-C4-C17: 118.9
C5-C4-C17: 116.2
C4-C5-N6: 125.0
C5-N6-N7: 118.5
N6-N7-C8: 118.7
N7-C8-O9: 116.1
N7-C8-C17: 126.8
O9-C8-C17: 117.0
C8-O9-C10: 115.1
O9-C10-O11: 126.4

### OB(O)OCC(F)F

bond: length (Å)
O1-B2: 1.365
B2-O3: 1.362
B2-O4: 1.364
O4-C5: 1.413
C5-C6: 1.509
C6-F7: 1.355
C6-F8: 1.358
O1-H9: 0.958
O3-H10: 0.958
C5-H11: 1.088
C5-H12: 1.089
C6-H13: 1.089

angle: value (degrees)
O1-B2-O3: 120.3
O1-B2-O4: 119.8
O3-B2-O4: 119.9
B2-O4-C5: 120.0
O4-C5-C6: 110.7
C5-C6-F7: 110.3
C5-C6-F8: 108.3
F7-C6-F8: 107.4